## Computed proton affinities (gas phase, 298.15 K, from a machine-learned potential, ±2 kJ/mol)

### CC(=O)OCNCCO

ion formed: atom, proton affinity (kJ/mol)
- CC(=O)OC[NH2+]CCO: N, 940.6

### NC(C(=O)OCC(=O)O)C(F)(F)F

- [NH3+]C(C(=O)OCC(=O)O)C(F)(F)F: N, 877.6
- NC(C(=[OH+])OCC(=O)O)C(F)(F)F: O, 833.2

### OC(O)CCc1ccccc1

- OC([OH2+])CCc1ccccc1: O, 833.3

### O=C(O)c1nccc(CO)n1

- O=C(O)c1nccc(CO)[nH+]1: N, 910.2
- O=C(O)c1nc(CO)cc[nH+]1: N, 905.4
- OCc1ccnc(C(O)=[OH+])n1: O, 857.5

### C=Cc1cncnc1C

- C=Cc1c[nH+]cnc1C: N, 918.6
- C=Cc1cnc[nH+]c1C: N, 917.8